# Computed geometry (isolated molecules, Å, at the energy minimum)

32
C12H19N
H 2.3518 0.5586 -1.7338
H -2.6653 2.0611 -0.2978
H 2.2654 -2.9529 -0.4531
C 0.8909 0.0466 0.5475
H -0.0109 2.5273 3.3092
H -1.8098 0.4093 -2.6366
C -1.4851 0.2312 -0.5065
H 3.4174 -0.0707 -0.4751
H -3.5163 0.6983 -1.0159
C -2.7967 0.9803 -0.2473
C 0.2245 1.8295 2.5189
H -3.2286 0.7241 0.7202
H 1.0047 -2.7001 0.7607
H 2.2502 1.4721 3.1558
H 2.6143 -2.0208 1.0123
C 2.6414 -0.3406 -1.1889
C -0.7164 1.4883 1.5596
C -1.8312 -1.2638 -0.4458
H -0.8619 1.7266 -1.9421
H -2.6024 -1.4921 -1.1833
C 1.8571 -2.2377 0.2614
H -0.1135 0.1632 -2.2337
C -1.0298 0.6494 -1.9124
H -2.2232 -1.5136 0.5407
C -0.4176 0.5839 0.5375
H 3.0526 -1.0563 -1.9012
H 0.6938 -1.2008 -1.1883
N 1.7970 0.3803 1.4774
C 1.4751 1.2452 2.4347
H -0.9819 -1.9130 -0.6380
H -1.6951 1.9376 1.6171
C 1.4494 -0.9504 -0.4531
SMILES: CC(C)c1ncccc1C(C)(C)C